Enthalpies of isomers, computed (isolated molecules, 298.15 K)

**C8H18NOPS (±0.2 kcal/mol)**

| isomer | enthalpy above the lowest of these (kcal/mol) |
| --- | --- |
| CCO[C@@H]1CCN[C@@H](P(C)C)S1 | 0.0 |
| CCO[C@@H]1CCN[C@H](P(C)C)S1 | 0.0 |

**C10H17N (±0.2 kcal/mol)**

| isomer | enthalpy above the lowest of these (kcal/mol) |
| --- | --- |
| C1C[C@@H]2CC[C@@H]3CC[C@H]3[C@H]2N1 | 15.5 |
| C1C[C@@H]2CC[C@@H]3CC[C@@H]3[C@H]2N1 | 0.0 |
| C1C[C@@H]2CC[C@@H]3CC[C@H]3[C@@H]2N1 | 4.8 |
| C1C[C@@H]2CC[C@@H]3CC[C@@H]3[C@@H]2N1 | 0.1 |

**C11H21N2O3PS (±0.3 kcal/mol)**

| isomer | enthalpy above the lowest of these (kcal/mol) |
| --- | --- |
| C[P@@](C/C=N/O)[C@@H]1C[C@@H](O)C[C@@H]1O[C@@H]1CNCS1 | 3.5 |
| C[P@@](C/C=N/O)[C@@H]1C[C@@H](O)C[C@H]1O[C@@H]1CNCS1 | 0.0 |
| C[P@@](C/C=N/O)[C@H]1C[C@H](O)C[C@@H]1O[C@H]1CNCS1 | 0.9 |
| C[P@@](C/C=N/O)[C@@H]1C[C@@H](O)C[C@@H]1O[C@H]1CNCS1 | 1.6 |

**C15H24N4O3S (±0.3 kcal/mol)**

| isomer | enthalpy above the lowest of these (kcal/mol) |
| --- | --- |
| CC(C)(C)[C@@]1(Sc2cnnc(CO)c2)CCCN[C@@H]([N+](=O)[O-])C1 | 0.0 |
| CC(C)(C)[C@@]1(Sc2cnnc(CO)c2)CCCN[C@H]([N+](=O)[O-])C1 | 1.1 |

**C11H15FN4O4S2 (±0.3 kcal/mol)**

| isomer | enthalpy above the lowest of these (kcal/mol) |
| --- | --- |
| O=[N+]([O-])[C@@]1(NO)[C@@H]2C[C@H](F)SCS[C@H]2[C@H]1OCc1cnc[nH]1 | 3.5 |
| O=[N+]([O-])[C@@]1(NO)[C@@H]2C[C@@H](F)SCS[C@H]2[C@@H]1OCc1cnc[nH]1 | 0.0 |
| O=[N+]([O-])[C@@]1(NO)[C@@H]2C[C@@H](F)SCS[C@@H]2[C@@H]1OCc1cnc[nH]1 | 3.0 |
| O=[N+]([O-])[C@@]1(NO)[C@@H]2C[C@@H](F)SCS[C@H]2[C@H]1OCc1cnc[nH]1 | 2.3 |

**C13H22 (±0.2 kcal/mol)**

| isomer | enthalpy above the lowest of these (kcal/mol) |
| --- | --- |
| C1CCC23CCCC[C@@H]2CC[C@H]3C1 | 0.0 |
| C1CC[C@@]23CCCC[C@H]2CC[C@H]3C1 | 1.2 |

**C11H19NS (±0.2 kcal/mol)**

| isomer | enthalpy above the lowest of these (kcal/mol) |
| --- | --- |
| C[C@@H](C1CC1)[C@H]1S[C@@H]2CNCC[C@H]12 | 0.0 |
| C[C@@H](C1CC1)[C@H]1S[C@H]2CNCC[C@@H]12 | 2.3 |
| C[C@@H](C1CC1)[C@@H]1S[C@@H]2CNCC[C@H]12 | 0.5 |
| C[C@@H](C1CC1)[C@@H]1S[C@@H]2CNCC[C@@H]12 | 5.1 |

**C7H6F3NO2 (±0.6 kcal/mol)**

| isomer | enthalpy above the lowest of these (kcal/mol) |
| --- | --- |
| O=C(O)Cc1ccc(C(F)(F)F)[nH]1 | 0.0 |
| COC(=O)c1ccc(C(F)(F)F)[nH]1 | 9.1 |
| CC(=O)Nc1ccc(C(F)(F)F)o1 | 17.6 |
| CC(=O)c1ccc(OC(F)(F)F)[nH]1 | 15.8 |